## Tautomeric equilibria, computed (gas phase, 298.15 K, ±1.5 kJ/mol)

| tautomer A | tautomer B | ΔH (A to B) (kJ/mol) | ΔG (A to B) (kJ/mol) | B at equilibrium (%) |
| --- | --- | --- | --- | --- |
| OC=C1C=C(O)NC1 | O=CC1CNC(=O)C1 | -124.4 | -122.7 | >99 |
| OC=C1CN=C(O)C1 | O=CC1CNC(=O)C1 | -77.8 | -78.0 | >99 |
| O=CC1CN=C(O)C1 | O=CC1CNC(=O)C1 | -43.6 | -44.2 | >99 |
| O=C1CC(=CO)CN1 | O=CC1CNC(=O)C1 | -31.9 | -30.7 | >99 |
| CN(C)c1cc(Cl)[nH]n1 | CN(C)c1cc(Cl)n[nH]1 | 3.6 | 3.7 | 19 |